## Conformers of CNc1ccc([C@@H](OC[C@H]2O[C@@H]2O)C(F)(F)F)nn1 (computed, isolated molecules, atoms numbered as in the SMILES, hydrogens last, ±0.004 eV)

{"conformer": "1", "shape": "C1-N2-C3-C4 -6°; C5-C6-C7-O8 -53°; C6-C7-O8-C9 -89°; C7-O8-C9-C10 67°; O8-C9-C10-O11 -171°; hydrogen bond O13-H···N19 2.25 Å", "delta_e_ev": 0.000}
{"conformer": "2", "shape": "C1-N2-C3-C4 168°; C5-C6-C7-O8 -56°; C6-C7-O8-C9 -71°; C7-O8-C9-C10 89°; O8-C9-C10-O11 -178°", "delta_e_ev": 0.025}
{"conformer": "3", "shape": "C1-N2-C3-C4 170°; C5-C6-C7-O8 -39°; C6-C7-O8-C9 -71°; C7-O8-C9-C10 160°; O8-C9-C10-O11 -56°", "delta_e_ev": 0.043}
{"conformer": "4", "shape": "C1-N2-C3-C4 -170°; C5-C6-C7-O8 -39°; C6-C7-O8-C9 -141°; C7-O8-C9-C10 84°; O8-C9-C10-O11 -53°", "delta_e_ev": 0.089}
{"conformer": "5", "shape": "C1-N2-C3-C4 171°; C5-C6-C7-O8 -48°; C6-C7-O8-C9 -82°; C7-O8-C9-C10 -81°; O8-C9-C10-O11 82°", "delta_e_ev": 0.095}